Reaction enthalpies from bond strengths (computed, gas phase, 298.15 K, bond dissociation enthalpies in kJ/mol, machine-learned potential, ±2 kJ/mol):

C=C(C=Cc1ccc(F)cc1)C(N)=O + methane (C) -> C=C(C=Cc1ccc(C)cc1)C(N)=O + hydrogen fluoride (F); broken C-F in C=C(C=Cc1ccc(F)cc1)C(N)=O 530, C-H in methane (C) 438; formed C-C in C=C(C=Cc1ccc(C)cc1)C(N)=O 433, F-H in hydrogen fluoride (F) 570; ΔH 968 - 1003 = -35 kJ/mol

CC(=O)OCC(C)CS + chlorine (ClCl) -> CC(=O)OCl + CC(CS)CCl; broken O-C in CC(=O)OCC(C)CS 376, Cl-Cl in chlorine (ClCl) 242; formed O-Cl in CC(=O)OCl 197, C-Cl in CC(CS)CCl 361; ΔH 618 - 558 = 60 kJ/mol